Calculated heats of reaction (gas phase, 298.15 K, machine-learned potential, ±3 kJ/mol)

reaction	ΔH (kJ/mol)	Gibbs energy of reaction (kJ/mol)
CCNC(=O)C(N)Cc1ccccc1 + C (methane) → CCNC(=O)CN + CCc1ccccc1 (ethylbenzene)	32	17
CCNC(=O)C(N)Cc1ccccc1 + ClCl (chlorine) → CCNC(=O)C(N)Cc1ccccc1Cl + Cl (hydrogen chloride)	-122	-119
CCNC(=O)C(N)Cc1ccccc1 + ClCl (chlorine) → CC(Cl)NC(=O)C(N)Cc1ccccc1 + Cl (hydrogen chloride)	-132	-130
CCNC(=O)C(N)Cc1ccccc1 + O[N+](=O)[O-] (nitric acid) → CCNC(=O)C(N)Cc1cccc([N+](=O)[O-])c1 + O (water)	-128	-121
CCNC(=O)C(N)Cc1ccccc1 + C (methane) → CCNC(=O)C(C)N + Cc1ccccc1 (toluene)	19	3
CCNC(=O)C(N)Cc1ccccc1 + O[N+](=O)[O-] (nitric acid) → CCNC(=O)C(N)Cc1ccc([N+](=O)[O-])cc1 + O (water)	-127	-121
CCNC(=O)C(N)Cc1ccccc1 + ClCl (chlorine) → CCNC(=O)C(N)Cc1ccc(Cl)cc1 + Cl (hydrogen chloride)	-124	-121
CCNC(=O)C(N)Cc1ccccc1 + ClCl (chlorine) → CCNC(=O)C(N)C(Cl)c1ccccc1 + Cl (hydrogen chloride)	-126	-123
CCc1nc(C)c[nH]1 + O[N+](=O)[O-] (nitric acid) → CCc1nc(C)c([N+](=O)[O-])[nH]1 + O (water)	-129	-124
CCc1nc(C)c[nH]1 + C (methane) → CC (ethane) + Cc1c[nH]c(C)n1	10	5
CCc1nc(C)c[nH]1 + ClCl (chlorine) → Cc1c[nH]c(C(C)Cl)n1 + Cl (hydrogen chloride)	-129	-125
CCc1nc(C)c[nH]1 + ClCl (chlorine) → CCc1nc(C)c(Cl)[nH]1 + Cl (hydrogen chloride)	-113	-111
CCc1nc(C)c[nH]1 + ClCl (chlorine) → CCc1nc(CCl)c[nH]1 + Cl (hydrogen chloride)	-113	-111